# Bond lengths and angles (computed, isolated molecules, atoms numbered as in the SMILES, hydrogens last)

## FC(F)[C@@H](c1ccccc1)C1CC1

bond: length (Å)
F1-C2: 1.360
C2-F3: 1.361
C2-C4: 1.518
C4-C5: 1.512
C5:C6: 1.394
C6:C7: 1.391
C7:C8: 1.389
C8:C9: 1.391
C9:C10: 1.389
C4-C11: 1.510
C11-C12: 1.500
C12-C13: 1.504
C10:C5: 1.397
C13-C11: 1.500

angle: value (degrees)
F1-C2-F3: 106.6
F1-C2-C4: 110.3
F3-C2-C4: 111.0
C2-C4-C5: 110.7
C2-C4-C11: 111.6
C5-C4-C11: 112.7
C4-C5-C6: 120.0
C4-C5-C10: 121.3
C6-C5-C10: 118.7
C5-C6-C7: 120.9
C6-C7-C8: 120.0
C7-C8-C9: 119.6
C8-C9-C10: 120.3
C9-C10-C5: 120.5

## CC(=O)O[C@@H](CO)CCc1ccccc1

bond: length (Å)
C1-C2: 1.499
C2=O3: 1.209
C2-O4: 1.335
O4-C5: 1.455
C5-C6: 1.527
C6-O7: 1.407
C5-C8: 1.516
C8-C9: 1.531
C9-C10: 1.505
C10:C11: 1.396
C11:C12: 1.390
C12:C13: 1.392
C13:C14: 1.390
C14:C15: 1.392
C15:C10: 1.394

angle: value (degrees)
C1-C2-O3: 124.3
C1-C2-O4: 111.4
O3-C2-O4: 124.2
C2-O4-C5: 117.8
O4-C5-C6: 112.0
O4-C5-C8: 105.1
C6-C5-C8: 111.8
C5-C6-O7: 114.3
C5-C8-C9: 114.1
C8-C9-C10: 112.6
C9-C10-C11: 120.5
C9-C10-C15: 121.0
C11-C10-C15: 118.5
C10-C11-C12: 120.9

## C=C[C@@H](C)C[C@@H](C=C)c1cccs1

bond: length (Å)
C1=C2: 1.332
C2-C3: 1.499
C3-C4: 1.528
C3-C5: 1.530
C5-C6: 1.536
C6-C7: 1.504
C7=C8: 1.331
C6-C9: 1.503
C9:C10: 1.367
C10:C11: 1.423
C11:C12: 1.364
C12:S13: 1.714
S13:C9: 1.725

angle: value (degrees)
C1-C2-C3: 125.0
C2-C3-C4: 110.3
C2-C3-C5: 110.8
C4-C3-C5: 109.8
C3-C5-C6: 114.0
C5-C6-C7: 111.1
C5-C6-C9: 111.0
C7-C6-C9: 111.2
C6-C7-C8: 124.4
C6-C9-C10: 127.7
C6-C9-S13: 121.8
C10-C9-S13: 110.5
C9-C10-C11: 113.3
C10-C11-C12: 112.4